**Reaction energies (computed, gas phase, 298.15 K, machine-learned potential, ±0.6 kcal/mol)**

reaction: reaction enthalpy (kcal/mol) | ΔG (kcal/mol) | log10 K
- CP(C)c1ocnc1[N+](=O)[O-] + O (water) -> CP(C)c1cnco1 + O[N+](=O)[O-] (nitric acid): 24.7 | 22.8 | -16.7
- C=CC(S)SCCO -> C=CSC(S)C=C + O (water): 9.3 | -2.3 | 1.7